Isomers, computed (gas phase, 298.15 K, from a machine-learned potential, ±0.01 eV)

C11H15NS:

{"isomer": "CSC/N=C\\CCc1ccccc1", "delta_h_relative_to_the_lowest_isomer_listed_ev": 0.203}
{"isomer": "CSC/N=C/CCc1ccccc1", "delta_h_relative_to_the_lowest_isomer_listed_ev": 0.000}

C4H8N2O2S:

{"isomer": "CSC/N=C\\C[N+](=O)[O-]", "delta_h_relative_to_the_lowest_isomer_listed_ev": 0.123}
{"isomer": "CSC/N=C/C[N+](=O)[O-]", "delta_h_relative_to_the_lowest_isomer_listed_ev": 0.000}

C15H26:

{"isomer": "C1CC[C@@H]2[C@@H](C1)CCC[C@@H]1CCCC[C@@H]12", "delta_h_relative_to_the_lowest_isomer_listed_ev": 0.256}
{"isomer": "C1CC[C@@H]2[C@H](C1)CCC[C@@H]1CCCC[C@H]12", "delta_h_relative_to_the_lowest_isomer_listed_ev": 0.144}
{"isomer": "C1CC[C@@H]2[C@H](C1)CCC[C@@H]1CCCC[C@@H]12", "delta_h_relative_to_the_lowest_isomer_listed_ev": 0.282}
{"isomer": "C1CC[C@@H]2[C@@H](C1)CCC[C@@H]1CCCC[C@H]12", "delta_h_relative_to_the_lowest_isomer_listed_ev": 0.000}